Calculated conformers (isolated molecules, atoms numbered as in the SMILES, hydrogens last, from a machine-learned potential, ±0.1 kcal/mol)

CCc1cc(Cl)c2ccc(C(=O)O/C=N/O)cc2c1:

| conformer | shape | energy above the lowest (kcal/mol) |
| --- | --- | --- |
| 1 | C1-C2-C3-C4 -73°; C9-C10-C11-O12 1°; C10-C11-O13-C14 -180°; C11-O13-C14-N15 180°; C14-N15-O16-H29 180° | 0.00 |
| 2 | C1-C2-C3-C4 -73°; C9-C10-C11-O12 -180°; C10-C11-O13-C14 179°; C11-O13-C14-N15 179°; C14-N15-O16-H29 180° | 0.21 |
| 3 | C1-C2-C3-C4 -180°; C9-C10-C11-O12 -180°; C10-C11-O13-C14 180°; C11-O13-C14-N15 179°; C14-N15-O16-H29 180° | 0.59 |

CCc1cc(Cl)c2ccc(C(=O)O/C=N\O)cc2c1:

| conformer | shape | energy above the lowest (kcal/mol) |
| --- | --- | --- |
| 1 | C1-C2-C3-C4 -73°; C9-C10-C11-O12 0°; C10-C11-O13-C14 179°; C11-O13-C14-N15 180°; C14-N15-O16-H29 -180° | 0.00 |
| 2 | C1-C2-C3-C4 77°; C9-C10-C11-O12 -179°; C10-C11-O13-C14 180°; C11-O13-C14-N15 -180°; C14-N15-O16-H29 -180° | 0.28 |
| 3 | C1-C2-C3-C4 -178°; C9-C10-C11-O12 -1°; C10-C11-O13-C14 -180°; C11-O13-C14-N15 -179°; C14-N15-O16-H29 -180° | 0.39 |
| 4 | C1-C2-C3-C4 -180°; C9-C10-C11-O12 -179°; C10-C11-O13-C14 -180°; C11-O13-C14-N15 -179°; C14-N15-O16-H29 -180° | 0.65 |